One bond to hydrogen stretched or pressed, calculated positions (Å) and forces (eV/Å, ±0.009). Atoms in the order of the SMILES, hydrogens last

molecule                bond    relaxed length (Å)  length (Å)  force on H, away from its neighbour (eV/Å)  energy above the relaxed shape (eV)
C=C(C)/C=C\[C@H](C)C=O  C3–H12  1.087               1.305       -3.996                                      0.533
CCCCC(C)C               C1–H9   1.091               1.200       -2.616                                      0.158
O=N[C@H](CCl)B(O)O      C4–H10  1.086               1.412       -4.571                                      1.013

C=C(C)/C=C\[C@H](C)C=O

atom  x (Å)   y (Å)   z (Å)   Fx (eV/Å)  Fy (eV/Å)  Fz (eV/Å)
C1    1.992   -0.694  -0.564  -0.006     -0.035     0.051
C2    1.402   0.444   -0.943  0.163      -0.174     -0.135
C3    1.575   1.005   -2.326  2.077      -1.959     -1.826
C4    0.573   1.255   -0.035  -0.004     0.076      -0.040
C5    -0.453  0.838   0.719   -0.020     0.018      -0.003
C6    -1.011  -0.554  0.808   -0.011     -0.021     0.017
C7    -2.523  -0.564  0.640   0.011      -0.007     -0.025
C8    -0.600  -1.157  2.135   -0.024     0.001      0.015
O9    -1.370  -1.560  2.972   0.024      0.013      -0.020
H10   2.602   -1.262  -1.253  -0.011     0.020      0.003
H11   1.905   -1.065  0.448   -0.002     0.005      -0.009
H12   2.372   0.262   -3.044  -2.444     2.294      2.176
H13   0.612   1.079   -2.834  0.099      -0.115     -0.121
H14   1.990   2.014   -2.279  0.132      -0.094     -0.102
H15   0.790   2.319   -0.036  -0.004     -0.014     0.008
H16   -0.977  1.579   1.315   0.016      -0.008     -0.002
H17   -0.528  -1.166  0.040   -0.002     -0.007     -0.006
H18   -2.794  -0.184  -0.343  -0.001     0.007      0.000
H19   -2.996  0.060   1.396   -0.001     -0.001     0.007
H20   -2.919  -1.571  0.751   0.003      -0.001     0.006
H21   0.491   -1.200  2.309   0.004      -0.003     0.004

CCCCC(C)C

atom  x (Å)   y (Å)   z (Å)   Fx (eV/Å)  Fy (eV/Å)  Fz (eV/Å)
C1    0.476   -2.588  -2.251  2.293      -0.009     0.397
C2    -0.091  -1.217  -1.914  0.135      -0.007     0.024
C3    0.129   -0.836  -0.456  -0.020     0.002      0.014
C4    -0.446  0.531   -0.113  0.012      0.006      0.014
C5    -0.351  0.917   1.361   -0.011     -0.018     -0.021
C6    -1.084  2.230   1.608   0.005      -0.004     0.007
C7    1.095   1.026   1.830   0.032      0.002      0.005
H8    0.017   -3.361  -1.635  0.090      -0.011     0.031
H9    1.659   -2.621  -2.051  -2.579     0.054      -0.438
H10   0.307   -2.847  -3.295  0.098      -0.002     -0.006
H11   0.369   -0.461  -2.555  -0.014     -0.002     0.003
H12   -1.161  -1.197  -2.132  -0.007     -0.030     -0.009
H13   1.201   -0.859  -0.243  -0.002     -0.005     -0.007
H14   -0.331  -1.594  0.187   0.008      0.005      -0.006
H15   0.060   1.298   -0.710  0.000      0.003      -0.004
H16   -1.498  0.553   -0.414  -0.010     0.000      0.002
H17   -0.844  0.133   1.946   0.004      0.012      -0.003
H18   -0.621  3.036   1.037   0.004      0.007      -0.006
H19   -1.052  2.508   2.662   0.000      0.003      0.010
H20   -2.128  2.162   1.306   -0.012     0.002      -0.006
H21   1.635   1.759   1.226   -0.013     -0.008     0.007
H22   1.623   0.076   1.756   -0.007     0.004      -0.008
H23   1.143   1.352   2.869   -0.006     -0.001     0.000

O=N[C@H](CCl)B(O)O

atom  x (Å)   y (Å)   z (Å)   Fx (eV/Å)  Fy (eV/Å)  Fz (eV/Å)
O1    -0.782  -2.236  -0.619  -0.077     -0.003     0.100
N2    -0.965  -1.424  0.253   0.018      -0.115     -0.037
C3    -0.543  -0.039  -0.079  0.188      -0.185     -0.193
C4    -0.099  0.186   -1.501  2.245      -2.779     -1.277
Cl5   -1.484  0.179   -2.632  0.203      -0.072     0.115
B6    0.523   0.379   1.037   0.074      0.006      0.011
O7    0.536   -0.190  2.268   0.005      0.026      -0.029
O8    1.407   1.357   0.727   -0.020     -0.002     0.020
H9    -1.431  0.562   0.149   -0.022     0.005      -0.059
H10   0.779   -0.834  -1.927  -2.771     3.323      1.478
H11   0.387   1.150   -1.595  0.184      -0.176     -0.117
H12   -0.114  -0.891  2.359   -0.019     -0.020     0.001
H13   1.990   1.567   1.461   -0.008     -0.009     -0.016